**Calculated tautomeric equilibria (isolated molecules, 298.15 K, machine-learned potential, ±0.014 eV)**

tautomer A: tautomer B | ΔH (A to B) (eV) | ΔG (A to B) (eV)
C=C(O)C[N+](=O)[O-]: CC(=O)C=[N+]([O-])O | -0.257 | -0.259
C=C(O)C[N+](=O)[O-]: CC(O)=C[N+](=O)[O-] | -0.447 | -0.430
C=C(O)C[N+](=O)[O-]: CC(=O)C[N+](=O)[O-] | -0.405 | -0.446
C=C(O)C[N+](=O)[O-]: CC(O)=C=[N+]([O-])O | 1.562 | 1.504